Computed enthalpies of isomers (isolated molecules, 298.15 K)

**C11H15NO (±1 kJ/mol)**

isomer                relative enthalpy (kJ/mol)
NC/C=C/c1cccc(CCO)c1  0.0
NC/C=C\c1cccc(CCO)c1  8.9

**C7H8 (±0.7 kJ/mol)**

isomer          relative enthalpy (kJ/mol)
C#C/C=C/C(=C)C  0.0
C#C/C=C\C(=C)C  8.3

**C13H15NO (±1 kJ/mol)**

isomer                               relative enthalpy (kJ/mol)
C=CC[C@@H]1NC(=O)[C@@H]1c1ccc(C)cc1  0.0
C=CC[C@@H]1NC(=O)[C@H]1c1ccc(C)cc1   0.3

**C7H11ClO2 (±0.8 kJ/mol)**

isomer                  relative enthalpy (kJ/mol)
C=C[C@@H](Cl)OC/C=C/OC  0.0
C=C[C@@H](Cl)OC/C=C\OC  9.6

**C8H15FO (±1.9 kJ/mol)**

isomer                        relative enthalpy (kJ/mol)
CC(C)[C@@H]1CCC[C@@H](F)O1    0.0
OCC[C@@H]1CCC[C@H](F)C1       10.3
OCC[C@H]1CC[C@@H](F)CC1       10.7
CC(=O)[C@@H](F)CC(C)(C)C      12.9
CC(C)(C)[C@@H]1CO[C@@H](F)C1  14.6
OC[C@H]1CC[C@H](CF)CC1        21.0
CCO[C@@H]1CCC[C@@H](F)C1      31.8
CC(C)(C)[C@@H]1C[C@@H](F)CO1  37.5
COC[C@H]1CC[C@@H](F)CC1       47.6
CC(C)(C)C[C@@H](C=O)CF        50.9
CC(C)(C)C[C@@H](F)[C@@H]1CO1  131.3
COCC[C@@H](F)C1CCC1           149.9

**C8H15Br (±0.8 kJ/mol)**

isomer                  relative enthalpy (kJ/mol)
CC[C@@H]1CCCC[C@@H]1Br  0.0
CC[C@@H]1CCCC[C@H]1Br   2.3

**C8H11ClO2 (±0.9 kJ/mol)**

isomer                    relative enthalpy (kJ/mol)
C=C[C@@H](CCl)OC/C=C/C=O  0.0
C=C[C@@H](CCl)OC/C=C\C=O  6.0

**C9H12N2 (±2 kJ/mol)**

isomer                   relative enthalpy (kJ/mol)
C=Cc1cccc(N(C)C)n1       0.0
NCc1cccc(C2CC2)n1        8.2
NCc1cncc(C2CC2)c1        31.5
NCc1ccncc1C1CC1          34.7
C=Cc1cnccc1N(C)C         35.2
NCc1cnccc1C1CC1          36.0
C=Cc1cncc(N(C)C)c1       38.3
C=Cc1ccncc1N(C)C         42.0
C#Cc1c[nH]c(C(C)(C)C)n1  63.0
C#Cc1nc(C(C)(C)C)c[nH]1  66.1
c1[nH]c(C2CC2)nc1C1CC1   75.4
c1c(C2CC2)n[nH]c1C1CC1   134.5